Calculated geometry (gas phase, Å, at the energy minimum)

C#Cc1oc(N)cc1C(C)=O, C8H7NO2:

Rotational constants (GHz): 1.494, 0.997, 0.600

18
C#Cc1oc(N)cc1C(C)=O C8H7NO2
H 2.13 2.94 0.46
O 2.06 1.33 -1.45
N -1.41 -2.78 -1.67
H -1.75 -3.44 -0.99
H -1.47 1.21 3.77
H 0.40 2.66 0.80
C 1.37 2.18 0.66
H -0.87 -3.22 -2.39
C -0.91 0.34 1.76
C -0.57 -0.21 0.50
C -1.21 0.80 2.83
C -0.77 -1.70 -1.09
H 0.78 -0.90 -2.41
C 0.21 -0.86 -1.50
H 1.61 1.65 1.58
C 1.32 1.22 -0.50
C 0.35 0.11 -0.46
O -1.26 -1.33 0.12

C=Cc1cc(C#N)c(N(C)C)o1, C9H10N2O:

Rotational constants (GHz): 1.405, 0.741, 0.489

22
C=Cc1cc(C#N)c(N(C)C)o1 C9H10N2O
H -2.12 -0.76 2.58
H 1.52 -2.17 0.75
C 2.65 -0.17 -0.94
H 2.66 0.77 -1.48
C -0.15 0.86 -1.35
C 1.78 -1.18 1.12
H 1.15 -0.94 1.97
H -3.87 0.65 0.48
H -3.94 -0.45 2.65
O -0.58 -0.06 0.64
C -2.96 0.25 0.93
H 3.62 -0.30 -0.47
H -2.28 1.47 -1.71
N 1.65 -0.15 0.10
N 1.01 1.73 -3.48
C 0.39 0.21 -0.26
C 0.50 1.33 -2.52
C -1.55 1.00 -1.07
C -1.78 0.43 0.14
H 2.82 -1.19 1.45
H 2.49 -0.98 -1.66
C -3.01 -0.36 2.12

C=Cc1cc(C#N)oc1Cc1ccccc1, C14H11NO:

Rotational constants (GHz): 0.720, 0.361, 0.275

27
C=Cc1cc(C#N)oc1Cc1ccccc1 C14H11NO
C -1.34 0.43 0.86
H 1.70 1.75 -4.14
C 2.77 -0.45 -0.74
N 4.05 -2.63 1.84
H -3.40 -1.41 -1.12
C -2.99 -0.98 -0.22
H 0.61 2.03 -2.00
H -4.42 -1.91 1.08
H 3.50 -0.77 -1.46
H -1.50 0.57 2.99
C 1.99 1.14 -3.29
H 2.78 0.42 -3.45
H -3.47 -0.91 3.13
C -0.12 1.32 0.76
H -1.43 0.07 -1.26
C 3.42 -1.84 1.26
C 1.72 0.52 -0.91
C -1.88 -0.14 -0.30
H 0.09 1.76 1.74
C -3.03 -0.70 2.17
C 2.66 -0.89 0.53
C -3.56 -1.26 1.02
C 1.40 1.29 -2.11
C -1.92 0.14 2.09
O 1.63 -0.28 1.18
C 1.07 0.58 0.29
H -0.32 2.14 0.07

C=Cc1cc(S(C)(=O)=O)oc1CC, C9H12O3S:

Rotational constants (GHz): 1.075, 0.470, 0.362

25
C=Cc1cc(S(C)(=O)=O)oc1CC C9H12O3S
C 1.25 -0.30 0.15
H -1.50 2.45 0.08
H 3.06 1.95 -0.22
C -1.95 -2.60 -1.75
O 3.48 -1.50 0.17
C -1.84 1.46 0.39
H 0.94 -2.16 -0.91
H -2.73 1.23 -0.20
H 3.47 0.73 -1.48
C -0.79 0.46 0.07
H -1.30 1.69 2.48
H -2.90 -0.85 -1.11
H -1.05 -3.19 -1.82
C -0.81 -0.75 -0.57
O 0.46 0.75 0.51
C -1.97 -1.40 -1.16
S 2.93 -0.25 0.59
H -2.58 0.50 2.19
C 0.54 -1.24 -0.52
H 4.64 1.12 -0.18
C 3.59 1.02 -0.44
H -2.85 -3.02 -2.17
C -2.19 1.47 1.88
O 3.05 0.19 1.94
H -2.94 2.23 2.09

C=Cc1cc([N+](=O)[O-])c(N)o1, C6H6N2O3:

Rotational constants (GHz): 2.535, 0.735, 0.570

17
C=Cc1cc([N+](=O)[O-])c(N)o1 C6H6N2O3
C 0.95 -0.69 -0.78
O -0.93 0.24 -0.05
O 1.33 -1.96 -2.61
H 2.21 0.02 0.94
O 2.99 -1.55 -1.25
H -2.32 1.61 1.59
C -0.38 -0.50 -1.03
N -1.17 -0.86 -2.06
H -2.16 -0.84 -1.92
H 0.54 1.50 2.70
C 0.09 0.53 0.87
C -0.27 1.31 2.02
C 1.25 -0.02 0.45
H -1.69 2.37 3.16
H -0.76 -1.53 -2.69
C -1.50 1.79 2.27
N 1.82 -1.44 -1.59

C=Cc1oc(CN)cc1[N+](=O)[O-], C7H8N2O3:

Rotational constants (GHz): 1.328, 0.707, 0.477

20
C=Cc1oc(CN)cc1[N+](=O)[O-] C7H8N2O3
H -2.70 -1.01 -1.76
H 1.81 1.48 -1.94
C 1.54 1.82 0.13
H -1.43 -0.73 -2.73
H 2.68 2.95 -1.22
C 2.04 2.09 -1.08
N 0.13 0.73 2.83
H -0.19 -2.50 -1.75
C 0.66 0.70 0.38
H -1.30 -1.57 1.78
O -0.50 0.13 3.70
C -1.02 -2.04 -1.22
O 0.32 -0.10 -0.66
C -0.70 -0.95 1.13
C 0.05 0.20 1.50
H 1.76 2.43 0.99
C -0.50 -1.09 -0.20
O 0.82 1.72 3.03
H -1.55 -2.84 -0.70
N -1.92 -1.45 -2.22